Enthalpies of isomers (computed, isolated molecules, 298.15 K)

C12H20N11P (±0.3 kcal/mol)

isomer: ΔH relative to the lowest isomer listed (kcal/mol)
CC[P@@](C)N1c2nnc(N)nc2N[C@]1(CNc1ccnnn1)NC: 1.7
CC[P@@](C)N1c2nnc(N)nc2N[C@@]1(CNc1ccnnn1)NC: 0.0

C14H14N6O3S (±1 kcal/mol)

CCOc1ccnnc1Oc1ccoc1S[C@@H]1CNc2n[nH]nc21: 61.4
O=C[C@@H](CCc1cn[nH]c1)n1cnc(S(=O)(=O)c2cccnc2)n1: 15.3
C#C[C@@H]1CCC[C@@H](C(=O)Nc2cnsn2)[C@@H]1C(=O)Nc1ncon1: 8.3
CCO[C@@H](C)Oc1nnc2cc(C(=O)Nc3nncs3)ccc2n1: 0.0

C7H14N2O4S (±0.2 kcal/mol)

CC(=O)N[C@@H]1COC[C@@H](S(N)(=O)=O)C1: 2.4
CC(=O)N[C@@H]1COC[C@H](S(N)(=O)=O)C1: 0.0